**Bonds broken and formed (computed, gas phase, 298.15 K, bond dissociation enthalpies in kJ/mol, machine-learned potential, ±1.9 kJ/mol)**

ONc1nn[nH]n1 + hydrogen, [H][H] -> water, O + Nc1nn[nH]n1; broken O-N in ONc1nn[nH]n1 221.5, H-H in hydrogen, [H][H] 435.4; formed O-H in water, O 496.4, N-H in Nc1nn[nH]n1 407.4; ΔH 656.9 - 903.8 = -246.9 kJ/mol

ONc1nncs1 + chloromethane, CCl -> methane, C + ONc1nnc(Cl)s1; broken H-C in ONc1nncs1 474.8, C-Cl in chloromethane, CCl 349.7; formed H-C in methane, C 438.0, C-Cl in ONc1nnc(Cl)s1 392.2; ΔH 824.5 - 830.2 = -5.7 kJ/mol